Calculated bond dissociation enthalpy by substituent (gas phase, 298.15 K, machine-learned potential, ±0.6 kcal/mol):

substituent: molecule, product, bond dissociation enthalpy (kcal/mol)
ethyl: CCc1nccc(N(C)C)n1, CCc1n[c]cc(N(C)C)n1 + [H], 106.6
2-thienyl: CN(C)c1ccnc(-c2cccs2)n1, CN(C)c1c[c]nc(-c2cccs2)n1 + [H], 106.9
H: CN(C)c1ccncn1, CN(C)c1c[c]ncn1 + [H], 107.0
methylthio: CSc1nccc(N(C)C)n1, CSc1n[c]cc(N(C)C)n1 + [H], 107.0
acetyl: CC(=O)c1nccc(N(C)C)n1, CC(=O)c1n[c]cc(N(C)C)n1 + [H], 107.3
mercapto: CN(C)c1ccnc(S)n1, CN(C)c1c[c]nc(S)n1 + [H], 107.4
chloromethyl: CN(C)c1ccnc(CCl)n1, CN(C)c1c[c]nc(CCl)n1 + [H], 107.4
acetamido: CC(=O)Nc1nccc(N(C)C)n1, CC(=O)Nc1n[c]cc(N(C)C)n1 + [H], 107.4
formyl: CN(C)c1ccnc(C=O)n1, CN(C)c1c[c]nc(C=O)n1 + [H], 107.6
carbamoyl: CN(C)c1ccnc(C(N)=O)n1, CN(C)c1c[c]nc(C(N)=O)n1 + [H], 107.6
chloro: CN(C)c1ccnc(Cl)n1, CN(C)c1c[c]nc(Cl)n1 + [H], 107.9
cyano: CN(C)c1ccnc(C#N)n1, CN(C)c1c[c]nc(C#N)n1 + [H], 108.2
carboxy: CN(C)c1ccnc(C(=O)O)n1, CN(C)c1c[c]nc(C(=O)O)n1 + [H], 108.6

dimethylamino: CN(C)c1nc2ccccc2[nH]1, CN(C)C1=Nc2ccccc2[N]1 + [H], 83.1
amino: Nc1nc2ccccc2[nH]1, NC1=Nc2ccccc2[N]1 + [H], 87.1
methylthio: CSc1nc2ccccc2[nH]1, CSC1=Nc2ccccc2[N]1 + [H], 93.2
methoxy: COc1nc2ccccc2[nH]1, COC1=Nc2ccccc2[N]1 + [H], 94.1
fluoro: Fc1nc2ccccc2[nH]1, FC1=Nc2ccccc2[N]1 + [H], 95.9
hydroxymethyl: OCc1nc2ccccc2[nH]1, OCC1=Nc2ccccc2[N]1 + [H], 97.9
chloro: Clc1nc2ccccc2[nH]1, ClC1=Nc2ccccc2[N]1 + [H], 98.0
tert-butyl: CC(C)(C)c1nc2ccccc2[nH]1, CC(C)(C)C1=Nc2ccccc2[N]1 + [H], 98.0
methyl: Cc1nc2ccccc2[nH]1, CC1=Nc2ccccc2[N]1 + [H], 98.5
acetoxy: CC(=O)Oc1nc2ccccc2[nH]1, CC(=O)OC1=Nc2ccccc2[N]1 + [H], 99.5
benzyl: c1ccc(Cc2nc3ccccc3[nH]2)cc1, c1ccc(CC2=Nc3ccccc3[N]2)cc1 + [H], 99.6
ethynyl: C#Cc1nc2ccccc2[nH]1, C#CC1=Nc2ccccc2[N]1 + [H], 99.7
cyano: N#Cc1nc2ccccc2[nH]1, N#CC1=Nc2ccccc2[N]1 + [H], 100.2
methylsulfonyl: CS(=O)(=O)c1nc2ccccc2[nH]1, CS(=O)(=O)C1=Nc2ccccc2[N]1 + [H], 103.0
nitro: O=[N+]([O-])c1nc2ccccc2[nH]1, O=[N+]([O-])C1=Nc2ccccc2[N]1 + [H], 103.4
formyl: O=Cc1nc2ccccc2[nH]1, O=CC1=Nc2ccccc2[N]1 + [H], 105.0
methoxycarbonyl: COC(=O)c1nc2ccccc2[nH]1, COC(=O)C1=Nc2ccccc2[N]1 + [H], 105.0
carboxy: O=C(O)c1nc2ccccc2[nH]1, O=C(O)C1=Nc2ccccc2[N]1 + [H], 105.8
acetyl: CC(=O)c1nc2ccccc2[nH]1, CC(=O)C1=Nc2ccccc2[N]1 + [H], 105.9
carbamoyl: NC(=O)c1nc2ccccc2[nH]1, NC(=O)C1=Nc2ccccc2[N]1 + [H], 106.5

carbamoyl: CS(=O)(=O)CCc1cccc(C(N)=O)c1, CS(=O)(=O)CCc1cc[c]c(C(N)=O)c1 + [H], 111.3
dimethylamino: CN(C)c1cccc(CCS(C)(=O)=O)c1, CN(C)c1[c]ccc(CCS(C)(=O)=O)c1 + [H], 111.7
acetyl: CC(=O)c1cccc(CCS(C)(=O)=O)c1, CC(=O)c1[c]ccc(CCS(C)(=O)=O)c1 + [H], 112.3
aminomethyl: CS(=O)(=O)CCc1cccc(CN)c1, CS(=O)(=O)CCc1cc[c]c(CN)c1 + [H], 112.6
vinyl: C=Cc1cccc(CCS(C)(=O)=O)c1, C=Cc1[c]ccc(CCS(C)(=O)=O)c1 + [H], 112.8
hydroxymethyl: CS(=O)(=O)CCc1cccc(CO)c1, CS(=O)(=O)CCc1cc[c]c(CO)c1 + [H], 112.9
methyl: Cc1cccc(CCS(C)(=O)=O)c1, Cc1[c]ccc(CCS(C)(=O)=O)c1 + [H], 112.9
ethyl: CCc1cccc(CCS(C)(=O)=O)c1, CCc1[c]ccc(CCS(C)(=O)=O)c1 + [H], 112.9
H: CS(=O)(=O)CCc1ccccc1, CS(=O)(=O)CCc1cc[c]cc1 + [H], 113.1
cyclopropyl: CS(=O)(=O)CCc1cccc(C2CC2)c1, CS(=O)(=O)CCc1cc[c]c(C2CC2)c1 + [H], 113.1
methylthio: CSc1cccc(CCS(C)(=O)=O)c1, CSc1[c]ccc(CCS(C)(=O)=O)c1 + [H], 113.2
acetamido: CC(=O)Nc1cccc(CCS(C)(=O)=O)c1, CC(=O)Nc1[c]ccc(CCS(C)(=O)=O)c1 + [H], 113.4
methoxy: COc1cccc(CCS(C)(=O)=O)c1, COc1[c]ccc(CCS(C)(=O)=O)c1 + [H], 113.5
hydroxy: CS(=O)(=O)CCc1cccc(O)c1, CS(=O)(=O)CCc1cc[c]c(O)c1 + [H], 114.0
carboxy: CS(=O)(=O)CCc1cccc(C(=O)O)c1, CS(=O)(=O)CCc1cc[c]c(C(=O)O)c1 + [H], 114.3
ethynyl: C#Cc1cccc(CCS(C)(=O)=O)c1, C#Cc1[c]ccc(CCS(C)(=O)=O)c1 + [H], 114.3
bromo: CS(=O)(=O)CCc1cccc(Br)c1, CS(=O)(=O)CCc1cc[c]c(Br)c1 + [H], 114.4
trifluoromethyl: CS(=O)(=O)CCc1cccc(C(F)(F)F)c1, CS(=O)(=O)CCc1cc[c]c(C(F)(F)F)c1 + [H], 114.6
methylsulfonyl: CS(=O)(=O)CCc1cccc(S(C)(=O)=O)c1, CS(=O)(=O)CCc1cc[c]c(S(C)(=O)=O)c1 + [H], 114.8
fluoro: CS(=O)(=O)CCc1cccc(F)c1, CS(=O)(=O)CCc1cc[c]c(F)c1 + [H], 115.6